## Enthalpies of isomers of C10H12O3 (calculated, gas phase, 298.15 K, ±0.2 kcal/mol)

isomer: ΔH relative to the lowest isomer listed (kcal/mol)
C=C/C=C(/OC(C)=O)C(=O)C(=C)C: 1.8
C=C/C=C(\OC(C)=O)C(=O)C(=C)C: 0.0